Conformers (computed, isolated molecules, atoms numbered as in the SMILES, hydrogens last, ±0.4 kJ/mol)

CN(c1nccc2c(N)cncc12)[C@H]([N+](=O)[O-])C1(S(N)(=O)=O)CC1:

conformer	shape	energy above the lowest (kJ/mol)
1	C1-N2-C3-N4 -130°; C7-C8-N9-H30 -37°; C1-N2-C14-N15 76°; N2-C14-N15-O16 -33°; N2-C14-C18-S19 -63°	0.00
2	C1-N2-C3-N4 134°; C7-C8-N9-H30 -40°; C1-N2-C14-N15 -86°; N2-C14-N15-O16 -159°; N2-C14-C18-S19 -136°; hydrogen bond N20-H···O16 2.18 Å	3.06
3	C1-N2-C3-N4 135°; C7-C8-N9-H30 37°; C1-N2-C14-N15 -88°; N2-C14-N15-O16 -149°; N2-C14-C18-S19 -125°	6.46
4	C1-N2-C3-N4 24°; C7-C8-N9-H30 -37°; C1-N2-C14-N15 67°; N2-C14-N15-O16 87°; N2-C14-C18-S19 -154°	12.45
5	C1-N2-C3-N4 -111°; C7-C8-N9-H30 39°; C1-N2-C14-N15 37°; N2-C14-N15-O16 -65°; N2-C14-C18-S19 -164°	20.52

CCO[C@H]1[C@H](C(=O)OC)CC[C@H]1C#C[N+](=O)[O-]:

conformer	shape	energy above the lowest (kJ/mol)
1	C1-C2-O3-C4 -176°; C2-O3-C4-C5 172°; C4-C5-C6-O7 -30°; C5-C6-O8-C9 177°	0.00
2	C1-C2-O3-C4 172°; C2-O3-C4-C5 145°; C4-C5-C6-O7 -23°; C5-C6-O8-C9 176°	0.30
3	C1-C2-O3-C4 179°; C2-O3-C4-C5 84°; C4-C5-C6-O7 -40°; C5-C6-O8-C9 178°	0.73
4	C1-C2-O3-C4 175°; C2-O3-C4-C5 70°; C4-C5-C6-O7 -43°; C5-C6-O8-C9 177°	1.25

c1nocc1CC[C@H]1CC[C@H]2CCSCC[C@]23CCCCO[C@@H]13:

conformer	shape	energy above the lowest (kJ/mol)
1	C4-C5-C6-C7 -138°; C5-C6-C7-C8 63°; C6-C7-C8-C9 85°; C7 on C8 axial; C12 on C11 equatorial; C16 on C17 axial; C18 on C17 equatorial; O22 on C23 equatorial	0.00
2	C4-C5-C6-C7 119°; C5-C6-C7-C8 -57°; C6-C7-C8-C9 175°	2.08
3	C4-C5-C6-C7 -111°; C5-C6-C7-C8 -176°; C6-C7-C8-C9 85°; C7 on C8 axial; C12 on C11 equatorial; C16 on C17 axial; C18 on C17 equatorial; O22 on C23 equatorial	2.75
4	C4-C5-C6-C7 -125°; C5-C6-C7-C8 63°; C6-C7-C8-C9 73°	3.09

C[C@]12CN[C@H](CN)[C@H]1CCCN2:

conformer	shape	energy above the lowest (kJ/mol)
1	N4-C5-C6-N7 65°; C5-C6-N7-H22 53°; C1 on C2 axial; C3 on C2 equatorial; C5 on C8 axial	0.00
2	N4-C5-C6-N7 -58°; C5-C6-N7-H22 57°; C1 on C2 axial; C3 on C2 equatorial; C5 on C8 axial	1.64
3	N4-C5-C6-N7 70°; C5-C6-N7-H22 -66°; C1 on C2 axial; C3 on C2 equatorial; C5 on C8 axial	2.42
4	N4-C5-C6-N7 -58°; C5-C6-N7-H22 176°	9.39
5	N4-C5-C6-N7 58°; C5-C6-N7-H22 -71°	9.95

C[C@]12CN[C@H](CN)[C@@H]1CCCN2:

conformer	shape	energy above the lowest (kJ/mol)
1	N4-C5-C6-N7 47°; C5-C6-N7-H22 61°; C1 on C2 axial; C3 on C2 equatorial; C5 on C8 equatorial	0.00
2	N4-C5-C6-N7 161°; C5-C6-N7-H22 -66°; C1 on C2 axial; C3 on C2 equatorial; C5 on C8 equatorial	4.06
3	N4-C5-C6-N7 63°; C5-C6-N7-H22 59°; C1 on C2 axial; C3 on C2 equatorial; C5 on C8 equatorial	4.28
4	N4-C5-C6-N7 162°; C5-C6-N7-H22 -56°; C1 on C2 axial; C3 on C2 equatorial; C5 on C8 equatorial	4.72
5	N4-C5-C6-N7 -61°; C5-C6-N7-H22 69°; C1 on C2 axial; C3 on C2 equatorial; C5 on C8 equatorial	14.25

CC#CCC(OC)(OC)OC(C)=O:

conformer	shape	energy above the lowest (kJ/mol)
1	C3-C4-C5-O6 159°; C4-C5-O6-C7 175°; C4-C5-O8-C9 59°; C4-C5-O10-C11 53°; C5-O10-C11-C12 -176°	0.00
2	C3-C4-C5-O6 73°; C4-C5-O6-C7 -178°; C4-C5-O8-C9 -55°; C4-C5-O10-C11 -56°; C5-O10-C11-C12 179°	0.22
3	C3-C4-C5-O6 -74°; C4-C5-O6-C7 174°; C4-C5-O8-C9 53°; C4-C5-O10-C11 60°; C5-O10-C11-C12 175°	2.74
4	C3-C4-C5-O6 -174°; C4-C5-O6-C7 74°; C4-C5-O8-C9 178°; C4-C5-O10-C11 -35°; C5-O10-C11-C12 167°	6.95
5	C3-C4-C5-O6 -76°; C4-C5-O6-C7 67°; C4-C5-O8-C9 174°; C4-C5-O10-C11 -66°; C5-O10-C11-C12 -177°	9.46